## Computed electron affinities of radicals (isolated molecules, 298.15 K, ±1.9 kJ/mol)

{"radical": "[C]#CC(C)CC(=O)O", "anion": "[C-]#CC(C)CC(=O)O", "electron_affinity_kj_per_mol": 354.3}
{"radical": "C#CC(C)[CH]C(=O)O", "anion": "C#CC(C)[CH-]C(=O)O", "electron_affinity_kj_per_mol": 189.4}
{"radical": "C#CC(C)CC([O])=O", "anion": "C#CC(C)CC(=O)[O-]", "electron_affinity_kj_per_mol": 348.2}